# Tautomers, computed (isolated molecules, 298.15 K, ±0.4 kcal/mol)

tautomer A: tautomer B, ΔH (A to B) (kcal/mol), ΔG (A to B) (kcal/mol), B at equilibrium (%)
CC(=O)NCOCCl: C=C(O)NCOCCl, 23.2, 23.3, <1
CC(=O)NCOCCl: CC(O)=NCOCCl, 13.1, 13.0, <1
C=CC(=N)CSC: C=CC(N)=CSC, -1.2, -1.4, 92
COCNC(=O)CF: COCNC(O)=CF, 27.5, 27.2, <1
COCNC(=O)CF: COCN=C(O)CF, 15.6, 15.8, <1
COC(=O)CSCC#N: COC(O)=CSCC#N, 22.7, 22.7, <1
NC(=O)C1CCCC1O: NC(O)=C1CCCC1O, 20.7, 21.2, <1
NC(=O)C1CCCC1O: N=C(O)C1CCCC1O, 13.5, 13.8, <1
CCc1c[nH]c(S)n1: CCc1cnc(S)[nH]1, 0.8, 1.1, 13
CCc1c[nH]c(S)n1: CCc1c[nH]c(=S)[nH]1, -6.5, -5.2, >99
CC(=O)NC1CSCS1: C=C(O)NC1CSCS1, 23.9, 24.9, <1
CC(=O)NC1CSCS1: CC(O)=NC1CSCS1, 13.7, 14.2, <1
C=CC(=N)CC(C)=O: C=CC(N)=CC(C)=O, -8.6, -9.0, >99
C=CC(=N)CC(C)=O: C=CC(=N)CC(=C)O, 10.3, 11.0, <1
C=CC(=N)CC(C)=O: C=CC(N)=CC(=C)O, 8.3, 9.0, <1
C=CC(=N)CC(C)=O: C=CC(=N)C=C(C)O, -2.4, -1.8, 95
O=C1OCC1C(F)(F)F: OC1=C(C(F)(F)F)CO1, 28.8, 28.4, <1
CC(=O)NCN=CCO: C=C(O)NCN=CCO, 25.6, 26.3, <1
CC(=O)NCN=CCO: CC(O)=NCN=CCO, 14.3, 14.3, <1
NCC(=O)NCC(=O)O: NCC(O)=NCC(=O)O, 12.0, 11.6, <1
NCC(=O)NCC(=O)O: NC=C(O)NC=C(O)O, 43.6, 43.2, <1
NCC(=O)NCC(=O)O: NCC(=O)NC=C(O)O, 18.3, 18.5, <1
NCC(=O)NCC(=O)O: N=CC(O)NC=C(O)O, 49.7, 49.6, <1